Bond dissociation enthalpies, computed (gas phase, 298.15 K, some bonds left out, ±0.5 kcal/mol):

O=C1CCCCC1O:

bond	radicals formed	bond dissociation enthalpy (kcal/mol)
C-H	O=C1CCCC[C]1O + [H]	78.5
C-O	O=C1[CH]CCCC1 + [OH]	90.0
C-H	O=C1[CH]CCCC1O + [H]	92.5
C-H	O=C1C[CH]CCC1O + [H]	99.0
C-H	O=C1CC[CH]CC1O + [H]	99.4
C-H	O=C1CCC[CH]C1O + [H]	99.9
O-H	[O]C1CCCCC1=O + [H]	107.7

NCC1CCN(F)CC1:

bond	radicals formed	bond dissociation enthalpy (kcal/mol)
F-N	NCC1CC[N]CC1 + [F]	71.4
C-C	[CH2]N + FN1CC[CH]CC1	80.7
C-N	[NH2] + [CH2]C1CCN(F)CC1	84.7
C-H	N[CH]C1CCN(F)CC1 + [H]	91.3
C-H	NCC1C[CH]N(F)CC1 + [H]	95.0
C-H	NC[C]1CCN(F)CC1 + [H]	96.6
N-H	[NH]CC1CCN(F)CC1 + [H]	99.1
C-H	NCC1[CH]CN(F)CC1 + [H]	99.7

C#CNC(=O)NF:

bond	radicals formed	bond dissociation enthalpy (kcal/mol)
F-N	C#CNC([NH])=O + [F]	67.6
C-N	C#CN[C]=O + [NH]F	78.7
N-H	C#C[N]C(=O)NF + [H]	91.4
N-H	C#CNC(=O)[N]F + [H]	91.5
C-H	[C]#CNC(=O)NF + [H]	122.9
C-N	[C]#C + [NH]C(=O)NF	123.0

COC=CCC(C)(C)C:

bond	radicals formed	bond dissociation enthalpy (kcal/mol)
C-O	[CH3] + CC(C)(C)CC=C[O]	60.0
C-C	[CH2]C=COC + C[C](C)C	71.7
C-C	COC=CC[C](C)C + [CH3]	87.8
C-H	COC=C[CH]C(C)(C)C + [H]	88.8
C-H	[CH2]OC=CCC(C)(C)C + [H]	97.7
C-O	C[O] + [CH]=CCC(C)(C)C	100.5
C-C	[CH]=COC + [CH2]C(C)(C)C	101.9
C-H	[CH2]C(C)(C)CC=COC + [H]	102.1
C-H	COC=[C]CC(C)(C)C + [H]	109.0
C-H	CO[C]=CCC(C)(C)C + [H]	109.2

COC(CO)=NCSC:

bond	radicals formed	bond dissociation enthalpy (kcal/mol)
C-S	[CH2]N=C(CO)OC + C[S]	63.7
C-O	[CH3] + CSCN=C([O])CO	68.8
C-N	COC(=[N])CO + [CH2]SC	73.6
C-S	COC(CO)=NC[S] + [CH3]	74.9
C-H	COC([CH]O)=NCSC + [H]	83.9
C-H	COC(CO)=N[CH]SC + [H]	84.8
C-O	[CH2]C(=NCSC)OC + [OH]	86.6
C-C	CO[C]=NCSC + [CH2]O	90.9
C-H	[CH2]SCN=C(CO)OC + [H]	95.0
C-O	C[O] + CSCN=[C]CO	96.4
C-H	[CH2]OC(CO)=NCSC + [H]	99.0
O-H	COC(C[O])=NCSC + [H]	106.0